# Conformers of CNc1scc2cc(OC)cc(OC)c12, calculated (gas phase, atoms numbered as in the SMILES, hydrogens last, ±0.4 kJ/mol)

| conformer | shape | energy above the lowest (kJ/mol) |
| --- | --- | --- |
| 1 | C1-N2-C3-S4 21°; C7-C8-O9-C10 0°; C11-C12-O13-C14 1° | 0.00 |
| 2 | C1-N2-C3-S4 -20°; C7-C8-O9-C10 174°; C11-C12-O13-C14 -1° | 14.52 |